Conformers (computed, gas phase, atoms numbered as in the SMILES, hydrogens last, machine-learned potential, ±0.1 kcal/mol):

COC/C=C\N(C)CC(F)F:

{"conformer": "1", "shape": "C1-O2-C3-C4 178°; O2-C3-C4-C5 -79°; C4-C5-N6-C7 177°; C5-N6-C8-C9 67°; N6-C8-C9-F10 -176°", "energy_above_the_lowest_kcal_per_mol": 0.00}
{"conformer": "2", "shape": "C1-O2-C3-C4 63°; O2-C3-C4-C5 63°; C4-C5-N6-C7 170°; C5-N6-C8-C9 75°; N6-C8-C9-F10 -174°", "energy_above_the_lowest_kcal_per_mol": 0.16}
{"conformer": "3", "shape": "C1-O2-C3-C4 63°; O2-C3-C4-C5 78°; C4-C5-N6-C7 1°; C5-N6-C8-C9 -81°; N6-C8-C9-F10 175°", "energy_above_the_lowest_kcal_per_mol": 0.38}
{"conformer": "4", "shape": "C1-O2-C3-C4 -68°; O2-C3-C4-C5 -78°; C4-C5-N6-C7 180°; C5-N6-C8-C9 66°; N6-C8-C9-F10 65°", "energy_above_the_lowest_kcal_per_mol": 0.79}

COC/C=C/N(C)CC=O:

{"conformer": "1", "shape": "C1-O2-C3-C4 -70°; O2-C3-C4-C5 113°; C4-C5-N6-C7 -146°; C5-N6-C8-C9 71°; N6-C8-C9-O10 -162°", "energy_above_the_lowest_kcal_per_mol": 0.00}
{"conformer": "2", "shape": "C1-O2-C3-C4 176°; O2-C3-C4-C5 110°; C4-C5-N6-C7 -146°; C5-N6-C8-C9 71°; N6-C8-C9-O10 -164°", "energy_above_the_lowest_kcal_per_mol": 0.32}
{"conformer": "3", "shape": "C1-O2-C3-C4 -70°; O2-C3-C4-C5 112°; C4-C5-N6-C7 -7°; C5-N6-C8-C9 79°; N6-C8-C9-O10 139°", "energy_above_the_lowest_kcal_per_mol": 0.49}
{"conformer": "4", "shape": "C1-O2-C3-C4 177°; O2-C3-C4-C5 111°; C4-C5-N6-C7 -7°; C5-N6-C8-C9 79°; N6-C8-C9-O10 -1°", "energy_above_the_lowest_kcal_per_mol": 0.53}
{"conformer": "5", "shape": "C1-O2-C3-C4 176°; O2-C3-C4-C5 116°; C4-C5-N6-C7 7°; C5-N6-C8-C9 -77°; N6-C8-C9-O10 -144°", "energy_above_the_lowest_kcal_per_mol": 0.70}

COC/C=C\N(C)CC=O:

{"conformer": "1", "shape": "C1-O2-C3-C4 179°; O2-C3-C4-C5 95°; C4-C5-N6-C7 170°; C5-N6-C8-C9 129°; N6-C8-C9-O10 -1°", "energy_above_the_lowest_kcal_per_mol": 0.00}
{"conformer": "2", "shape": "C1-O2-C3-C4 -64°; O2-C3-C4-C5 -33°; C4-C5-N6-C7 177°; C5-N6-C8-C9 134°; N6-C8-C9-O10 153°", "energy_above_the_lowest_kcal_per_mol": 0.37}
{"conformer": "3", "shape": "C1-O2-C3-C4 63°; O2-C3-C4-C5 89°; C4-C5-N6-C7 174°; C5-N6-C8-C9 135°; N6-C8-C9-O10 137°", "energy_above_the_lowest_kcal_per_mol": 0.38}
{"conformer": "4", "shape": "C1-O2-C3-C4 -71°; O2-C3-C4-C5 138°; C4-C5-N6-C7 -161°; C5-N6-C8-C9 64°; N6-C8-C9-O10 -1°", "energy_above_the_lowest_kcal_per_mol": 1.15}
{"conformer": "5", "shape": "C1-O2-C3-C4 -70°; O2-C3-C4-C5 140°; C4-C5-N6-C7 70°; C5-N6-C8-C9 66°; N6-C8-C9-O10 -149°", "energy_above_the_lowest_kcal_per_mol": 1.53}

COC/C=C\N(C)CCN:

{"conformer": "1", "shape": "C1-O2-C3-C4 177°; O2-C3-C4-C5 86°; C4-C5-N6-C7 -3°; C5-N6-C8-C9 -90°; N6-C8-C9-N10 61°", "energy_above_the_lowest_kcal_per_mol": 0.00}
{"conformer": "2", "shape": "C1-O2-C3-C4 63°; O2-C3-C4-C5 66°; C4-C5-N6-C7 16°; C5-N6-C8-C9 130°; N6-C8-C9-N10 -60°", "energy_above_the_lowest_kcal_per_mol": 0.29}
{"conformer": "3", "shape": "C1-O2-C3-C4 -72°; O2-C3-C4-C5 131°; C4-C5-N6-C7 75°; C5-N6-C8-C9 68°; N6-C8-C9-N10 60°", "energy_above_the_lowest_kcal_per_mol": 0.70}
{"conformer": "4", "shape": "C1-O2-C3-C4 -70°; O2-C3-C4-C5 125°; C4-C5-N6-C7 -1°; C5-N6-C8-C9 88°; N6-C8-C9-N10 -60°", "energy_above_the_lowest_kcal_per_mol": 1.11}

COC/C=C\N(C)CCc1ccccc1:

{"conformer": "1", "shape": "C1-O2-C3-C4 178°; O2-C3-C4-C5 107°; C4-C5-N6-C7 10°; C5-N6-C8-C9 68°; N6-C8-C9-C10 54°", "energy_above_the_lowest_kcal_per_mol": 0.00}
{"conformer": "2", "shape": "C1-O2-C3-C4 176°; O2-C3-C4-C5 108°; C4-C5-N6-C7 -173°; C5-N6-C8-C9 -63°; N6-C8-C9-C10 -56°", "energy_above_the_lowest_kcal_per_mol": 0.58}
{"conformer": "3", "shape": "C1-O2-C3-C4 -72°; O2-C3-C4-C5 132°; C4-C5-N6-C7 89°; C5-N6-C8-C9 63°; N6-C8-C9-C10 60°", "energy_above_the_lowest_kcal_per_mol": 1.10}
{"conformer": "4", "shape": "C1-O2-C3-C4 71°; O2-C3-C4-C5 -136°; C4-C5-N6-C7 171°; C5-N6-C8-C9 140°; N6-C8-C9-C10 179°", "energy_above_the_lowest_kcal_per_mol": 1.42}
{"conformer": "5", "shape": "C1-O2-C3-C4 -179°; O2-C3-C4-C5 -166°; C4-C5-N6-C7 163°; C5-N6-C8-C9 72°; N6-C8-C9-C10 -173°", "energy_above_the_lowest_kcal_per_mol": 1.50}

COC/C=C/N(C)CF:

{"conformer": "1", "shape": "C1-O2-C3-C4 69°; O2-C3-C4-C5 -118°; C4-C5-N6-C7 -9°; C5-N6-C8-F9 76°", "energy_above_the_lowest_kcal_per_mol": 0.00}
{"conformer": "2", "shape": "C1-O2-C3-C4 -70°; O2-C3-C4-C5 120°; C4-C5-N6-C7 9°; C5-N6-C8-F9 -76°", "energy_above_the_lowest_kcal_per_mol": 0.02}
{"conformer": "3", "shape": "C1-O2-C3-C4 -71°; O2-C3-C4-C5 114°; C4-C5-N6-C7 -7°; C5-N6-C8-F9 77°", "energy_above_the_lowest_kcal_per_mol": 0.12}
{"conformer": "4", "shape": "C1-O2-C3-C4 177°; O2-C3-C4-C5 114°; C4-C5-N6-C7 -7°; C5-N6-C8-F9 78°", "energy_above_the_lowest_kcal_per_mol": 0.44}
{"conformer": "5", "shape": "C1-O2-C3-C4 67°; O2-C3-C4-C5 106°; C4-C5-N6-C7 9°; C5-N6-C8-F9 -79°", "energy_above_the_lowest_kcal_per_mol": 1.54}